Reaction enthalpies from bond strengths (calculated, gas phase, 298.15 K, bond dissociation enthalpies in kcal/mol, ±0.5 kcal/mol):

Cc1cccc(CCl)c1 + hydrogen chloride (Cl) -> Cc1cccc(C(Cl)Cl)c1 + hydrogen ([H][H]): ΔH 17.9 kcal/mol
  broken: C-H in Cc1cccc(CCl)c1 86.3, Cl-H in hydrogen chloride (Cl) 103.0
  formed: C-Cl in Cc1cccc(C(Cl)Cl)c1 67.3, H-H in hydrogen ([H][H]) 104.1